# Proton affinities, calculated (isolated molecules, 298.15 K, ±0.02 eV)

## CC#CCC(N)C(F)(F)F

ion formed: atom; proton affinity (eV)
- CC#CCC([NH3+])C(F)(F)F: N; 9.178

## CC(=O)C(N)CCN

- CC(=O)C([NH3+])CCN: N; 10.192
- CC(=O)C(N)CC[NH3+]: N; 10.131

## CC(=O)C(N)CS

- CC(=O)C([NH3+])CS: N; 9.520

## CC(=O)C(N)Cc1ccc(Cl)cc1

- CC(=O)C([NH3+])Cc1ccc(Cl)cc1: N; 9.663

## CC(=O)CC(C)N

- CC(=O)CC(C)[NH3+]: N; 9.861

## CC(=O)CC(N)C(C)(C)C

- CC(=O)CC([NH3+])C(C)(C)C: N; 10.019

## CC(=O)CC(N)CC(N)=O

- CC(=O)CC([NH3+])CC(N)=O: N; 10.178

## CC(=O)CC(N)CCO

- CC(=O)CC([NH3+])CCO: N; 10.223

## CC(=O)CC(N)CCc1ccccc1

- CC(=O)CC([NH3+])CCc1ccccc1: N; 10.225

## CC(=O)CC(N)CO

- CC(=O)CC([NH3+])CO: N; 9.932
- CC(=O)CC(N)C[OH2+]: O; 9.242

## CC(=O)CC(N)CS

- CC(=O)CC([NH3+])CS: N; 9.868

## CC(=O)CCC(N)C(F)(F)F

- CC(=O)CCC([NH3+])C(F)(F)F: N; 9.568